Bonds broken and formed (calculated, isolated molecules, 298.15 K, bond dissociation enthalpies in kJ/mol, ±2 kJ/mol)

Cc1cccc(OC(F)(F)F)c1 + [H][H] → FC(F)(F)Oc1ccccc1 + C
Broken: C-C in Cc1cccc(OC(F)(F)F)c1 434.2, H-H in [H][H] 435.4
Formed: C-H in FC(F)(F)Oc1ccccc1 473.0, C-H in C 438.0
ΔH = 869.6 - 911.0 = -41.4 kJ/mol

O=[N+]([O-])c1cnc([N+](=O)[O-])nc1 + Cl → O=[N+]([O-])c1ncc(Cl)cn1 + O=[NH+][O-]
Broken: C-N in O=[N+]([O-])c1cnc([N+](=O)[O-])nc1 288.6, Cl-H in Cl 431.1
Formed: C-Cl in O=[N+]([O-])c1ncc(Cl)cn1 405.6, N-H in O=[NH+][O-] 294.5
ΔH = 719.7 - 700.1 = 19.6 kJ/mol